Calculated positions (Å) and forces (meV/Å, ±9), distorted molecules. Atoms in the order of the SMILES, hydrogens last

CC#CCC(=O)OCOC:

Energy above the relaxed shape: 4785 meV

20
positions, forces
C 1.236 -4.159 1.006 4477 1047 -6513
C 1.105 -2.836 0.264 399 -9239 6073
C 1.110 -1.860 -0.309 1646 11378 -4457
C 1.369 -0.291 -0.782 -14213 -8296 -280
C 0.346 0.504 -0.024 -941 4655 3186
O -0.367 0.340 1.000 2752 -466 -4215
O 0.438 1.896 -0.586 642 -4053 1023
C -0.275 2.922 0.113 3847 1803 -7840
O -1.354 3.184 -0.632 -1305 1338 -284
C -2.341 2.209 -0.475 -2849 3505 1628
H 0.871 -4.816 0.204 412 -490 134
H 0.553 -4.317 1.687 -2688 -333 4383
H 2.385 -4.434 1.117 -2716 663 485
H 0.772 -0.568 -1.796 1708 1724 1513
H 2.256 -0.126 -0.918 9352 2564 -1032
H 0.491 3.718 0.035 -1001 178 146
H -0.417 2.673 1.004 -1633 -2238 7645
H -3.252 2.541 -0.985 153 642 160
H -2.177 1.371 -0.977 1552 -3994 -1526
H -2.637 2.093 0.576 404 -388 -229

C=CC[C@](N)(C#N)Oc1ccccc1:

Energy above the relaxed shape: 513 meV

26
positions, forces
C -2.382 3.572 0.624 1524 -326 626
C -2.329 2.292 0.993 -1272 -169 -248
C -1.105 1.570 1.426 386 1660 -258
C -0.661 0.567 0.404 -267 -2362 475
N -0.308 1.159 -0.813 -645 1373 -1740
C -1.747 -0.506 0.250 2979 2944 419
N -2.599 -1.235 0.120 -2648 -2359 -404
O 0.454 -0.083 1.002 355 -122 108
C 1.117 -1.028 0.234 1950 2487 -1433
C 0.778 -2.320 0.294 -1505 -2349 846
C 1.436 -3.289 -0.451 2274 1482 -1936
C 2.499 -2.876 -1.314 -731 -643 1101
C 2.884 -1.525 -1.340 1236 -1366 -1183
C 2.235 -0.608 -0.613 -2698 1627 2532
H -1.492 4.186 0.703 27 -3 -120
H -3.254 4.061 0.313 -1171 381 -362
H -3.262 1.710 0.948 444 148 20
H -1.269 1.099 2.385 221 -230 133
H -0.273 2.309 1.463 -415 -578 322
H -1.036 1.838 -1.101 686 -458 404
H -0.209 0.523 -1.605 50 -66 606
H -0.040 -2.662 0.937 270 390 -166
H 1.190 -4.313 -0.436 -440 -883 258
H 3.079 -3.618 -1.868 -343 269 120
H 3.748 -1.213 -1.925 -247 -176 2
H 2.483 0.463 -0.588 -19 -670 -121